Bond dissociation enthalpy by substituent, computed (isolated molecules, 298.15 K, machine-learned potential, ±0.02 eV)

substituent,molecule,product,bond dissociation enthalpy (eV)
isopropyl,CC(=O)Nc1ncccc1C(C)C,CC(=O)Nc1n[c]ccc1C(C)C + [H],4.687
tert-butyl,CC(=O)Nc1ncccc1C(C)(C)C,CC(=O)Nc1n[c]ccc1C(C)(C)C + [H],4.672
amino,CC(=O)Nc1ncccc1N,CC(=O)Nc1n[c]ccc1N + [H],4.733
acetyl,CC(=O)Nc1ncccc1C(C)=O,CC(=O)Nc1n[c]ccc1C(C)=O + [H],4.635
bromo,CC(=O)Nc1ncccc1Br,CC(=O)Nc1n[c]ccc1Br + [H],4.689
ethyl,CCc1cccnc1NC(C)=O,CCc1cc[c]nc1NC(C)=O + [H],4.674
phenyl,CC(=O)Nc1ncccc1-c1ccccc1,CC(=O)Nc1n[c]ccc1-c1ccccc1 + [H],4.646
methoxy,COc1cccnc1NC(C)=O,COc1cc[c]nc1NC(C)=O + [H],4.726
fluoro,CC(=O)Nc1ncccc1F,CC(=O)Nc1n[c]ccc1F + [H],4.720
methylsulfonyl,CC(=O)Nc1ncccc1S(C)(=O)=O,CC(=O)Nc1n[c]ccc1S(C)(=O)=O + [H],4.670
hydroxy,CC(=O)Nc1ncccc1O,CC(=O)Nc1n[c]ccc1O + [H],4.722
dimethylamino,CC(=O)Nc1ncccc1N(C)C,CC(=O)Nc1n[c]ccc1N(C)C + [H],4.695
chloro,CC(=O)Nc1ncccc1Cl,CC(=O)Nc1n[c]ccc1Cl + [H],4.695
methylthio,CSc1cccnc1NC(C)=O,CSc1cc[c]nc1NC(C)=O + [H],4.670
H,CC(=O)Nc1ccccn1,CC(=O)Nc1ccc[c]n1 + [H],4.683
acetamido,CC(=O)Nc1cccnc1NC(C)=O,CC(=O)Nc1cc[c]nc1NC(C)=O + [H],4.725
aminomethyl,CC(=O)Nc1ncccc1CN,CC(=O)Nc1n[c]ccc1CN + [H],4.667
mercapto,CC(=O)Nc1ncccc1S,CC(=O)Nc1n[c]ccc1S + [H],4.698
methoxycarbonyl,COC(=O)c1cccnc1NC(C)=O,COC(=O)c1cc[c]nc1NC(C)=O + [H],4.640
cyclopropyl,CC(=O)Nc1ncccc1C1CC1,CC(=O)Nc1n[c]ccc1C1CC1 + [H],4.675
ethynyl,C#Cc1cccnc1NC(C)=O,C#Cc1cc[c]nc1NC(C)=O + [H],4.675
benzyl,CC(=O)Nc1ncccc1Cc1ccccc1,CC(=O)Nc1n[c]ccc1Cc1ccccc1 + [H],4.689
formyl,CC(=O)Nc1ncccc1C=O,CC(=O)Nc1n[c]ccc1C=O + [H],4.646
carbamoyl,CC(=O)Nc1ncccc1C(N)=O,CC(=O)Nc1n[c]ccc1C(N)=O + [H],4.643
carboxy,CC(=O)Nc1ncccc1C(=O)O,CC(=O)Nc1n[c]ccc1C(=O)O + [H],4.642
hydroxymethyl,CC(=O)Nc1ncccc1CO,CC(=O)Nc1n[c]ccc1CO + [H],4.691
methyl,CC(=O)Nc1ncccc1C,CC(=O)Nc1n[c]ccc1C + [H],4.694
cyano,CC(=O)Nc1ncccc1C#N,CC(=O)Nc1n[c]ccc1C#N + [H],4.679
nitro,CC(=O)Nc1ncccc1[N+](=O)[O-],CC(=O)Nc1n[c]ccc1[N+](=O)[O-] + [H],4.666
trifluoromethyl,CC(=O)Nc1ncccc1C(F)(F)F,CC(=O)Nc1n[c]ccc1C(F)(F)F + [H],4.677
vinyl,C=Cc1cccnc1NC(C)=O,C=Cc1cc[c]nc1NC(C)=O + [H],4.679
acetoxy,CC(=O)Nc1ncccc1OC(C)=O,CC(=O)Nc1n[c]ccc1OC(C)=O + [H],4.703

substituent,molecule,product,bond dissociation enthalpy (eV)
carbamoyl,CS(=O)(=O)CNS(=O)(=O)CC(N)=O,CS(=O)(=O)CN[S](=O)=O + [CH2]C(N)=O,3.137
nitro,CS(=O)(=O)CNS(=O)(=O)C[N+](=O)[O-],CS(=O)(=O)CN[S](=O)=O + [CH2][N+](=O)[O-],2.947
vinyl,C=CCS(=O)(=O)NCS(C)(=O)=O,[CH2]C=C + CS(=O)(=O)CN[S](=O)=O,2.725
isopropyl,CC(C)CS(=O)(=O)NCS(C)(=O)=O,[CH2]C(C)C + CS(=O)(=O)CN[S](=O)=O,3.339
fluoro,CS(=O)(=O)CNS(=O)(=O)CF,CS(=O)(=O)CN[S](=O)=O + [CH2]F,3.125
H,CS(=O)(=O)CNS(C)(=O)=O,CS(=O)(=O)CN[S](=O)=O + [CH3],3.333
cyclopropyl,CS(=O)(=O)CNS(=O)(=O)CC1CC1,CS(=O)(=O)CN[S](=O)=O + [CH2]C1CC1,3.269
aminomethyl,CS(=O)(=O)CNS(=O)(=O)CCN,CS(=O)(=O)CN[S](=O)=O + [CH2]CN,3.411
acetyl,CC(=O)CS(=O)(=O)NCS(C)(=O)=O,[CH2]C(C)=O + CS(=O)(=O)CN[S](=O)=O,2.993
methyl,CCS(=O)(=O)NCS(C)(=O)=O,[CH2]C + CS(=O)(=O)CN[S](=O)=O,3.352
chloro,CS(=O)(=O)CNS(=O)(=O)CCl,CS(=O)(=O)CN[S](=O)=O + [CH2]Cl,3.046
mercapto,CS(=O)(=O)CNS(=O)(=O)CS,CS(=O)(=O)CN[S](=O)=O + [CH2]S,2.992
hydroxy,CS(=O)(=O)CNS(=O)(=O)CO,CS(=O)(=O)CN[S](=O)=O + [CH2]O,3.152
benzyl,CS(=O)(=O)CNS(=O)(=O)CCc1ccccc1,CS(=O)(=O)CN[S](=O)=O + [CH2]Cc1ccccc1,3.455
bromo,CS(=O)(=O)CNS(=O)(=O)CBr,CS(=O)(=O)CN[S](=O)=O + [CH2]Br,3.110
tert-butyl,CC(C)(C)CS(=O)(=O)NCS(C)(=O)=O,[CH2]C(C)(C)C + CS(=O)(=O)CN[S](=O)=O,3.303
amino,CS(=O)(=O)CNS(=O)(=O)CN,CS(=O)(=O)CN[S](=O)=O + [CH2]N,3.094
methylthio,CSCS(=O)(=O)NCS(C)(=O)=O,[CH2]SC + CS(=O)(=O)CN[S](=O)=O,3.008
trifluoromethyl,CS(=O)(=O)CNS(=O)(=O)CC(F)(F)F,CS(=O)(=O)CN[S](=O)=O + [CH2]C(F)(F)F,3.131
cyano,CS(=O)(=O)CNS(=O)(=O)CC#N,CS(=O)(=O)CN[S](=O)=O + [CH2]C#N,2.800
hydroxymethyl,CS(=O)(=O)CNS(=O)(=O)CCO,CS(=O)(=O)CN[S](=O)=O + [CH2]CO,3.392
ethynyl,C#CCS(=O)(=O)NCS(C)(=O)=O,C#C[CH2] + CS(=O)(=O)CN[S](=O)=O,2.741
formyl,CS(=O)(=O)CNS(=O)(=O)CC=O,CS(=O)(=O)CN[S](=O)=O + [CH2]C=O,2.920
carboxy,CS(=O)(=O)CNS(=O)(=O)CC(=O)O,CS(=O)(=O)CN[S](=O)=O + [CH2]C(=O)O,2.993
dimethylamino,CN(C)CS(=O)(=O)NCS(C)(=O)=O,[CH2]N(C)C + CS(=O)(=O)CN[S](=O)=O,2.962
methylsulfonyl,CS(=O)(=O)CNS(=O)(=O)CS(C)(=O)=O,CS(=O)(=O)CN[S](=O)=O + [CH2]S(C)(=O)=O,3.271
methoxycarbonyl,COC(=O)CS(=O)(=O)NCS(C)(=O)=O,[CH2]C(=O)OC + CS(=O)(=O)CN[S](=O)=O,3.083
acetoxy,CC(=O)OCS(=O)(=O)NCS(C)(=O)=O,[CH2]OC(C)=O + CS(=O)(=O)CN[S](=O)=O,3.093
phenyl,CS(=O)(=O)CNS(=O)(=O)Cc1ccccc1,CS(=O)(=O)CN[S](=O)=O + [CH2]c1ccccc1,2.892
methoxy,COCS(=O)(=O)NCS(C)(=O)=O,[CH2]OC + CS(=O)(=O)CN[S](=O)=O,3.068
acetamido,CC(=O)NCS(=O)(=O)NCS(C)(=O)=O,[CH2]NC(C)=O + CS(=O)(=O)CN[S](=O)=O,3.088
ethyl,CCCS(=O)(=O)NCS(C)(=O)=O,[CH2]CC + CS(=O)(=O)CN[S](=O)=O,3.365

substituent,molecule,product,bond dissociation enthalpy (eV)
methylsulfonyl,CS(=O)(=O)CCCc1ccccc1,CS(=O)(=O)[CH]CCc1ccccc1 + [H],4.311
acetoxy,CC(=O)OCCCc1ccccc1,CC(=O)O[CH]CCc1ccccc1 + [H],4.263
methoxy,COCCCc1ccccc1,CO[CH]CCc1ccccc1 + [H],4.136
peroxycarboxy,O=C(CCCc1ccccc1)OO,O=C([CH]CCc1ccccc1)OO + [H],4.107
dimethoxyphosphoryl,COP(=O)(CCCc1ccccc1)OC,COP(=O)([CH]CCc1ccccc1)OC + [H],4.282
trifluoromethyl,FC(F)(F)CCCc1ccccc1,FC(F)(F)[CH]CCc1ccccc1 + [H],4.430
vinyl,C=CCCCc1ccccc1,C=C[CH]CCc1ccccc1 + [H],3.723
mercapto,SCCCc1ccccc1,S[CH]CCc1ccccc1 + [H],4.082
benzyl,c1ccc(CCCCc2ccccc2)cc1,[CH](CCc1ccccc1)Cc1ccccc1 + [H],4.249
fluoromethyl,FCCCCc1ccccc1,FC[CH]CCc1ccccc1 + [H],4.332
aminomethyl,NCCCCc1ccccc1,NC[CH]CCc1ccccc1 + [H],4.312
diazomethyl,[N-]=[N+]=CCCCc1ccccc1,[N-]=[N+]=C[CH]CCc1ccccc1 + [H],3.218
amino,NCCCc1ccccc1,N[CH]CCc1ccccc1 + [H],3.990
nitrooxy,O=[N+]([O-])OCCCc1ccccc1,O=[N+]([O-])O[CH]CCc1ccccc1 + [H],4.292
H,CCCc1ccccc1,[CH2]CCc1ccccc1 + [H],4.400
methoxycarbonyl,COC(=O)CCCc1ccccc1,COC(=O)[CH]CCc1ccccc1 + [H],4.098
nitro,O=[N+]([O-])CCCc1ccccc1,O=[N+]([O-])[CH]CCc1ccccc1 + [H],4.207
tert-butyl,CC(C)(C)CCCc1ccccc1,CC(C)(C)[CH]CCc1ccccc1 + [H],4.303
propargyl,C#CCCCCc1ccccc1,C#CC[CH]CCc1ccccc1 + [H],4.319
cyclopropyl,c1ccc(CCCC2CC2)cc1,[CH](CCc1ccccc1)C1CC1 + [H],4.187
methylthio,CSCCCc1ccccc1,CS[CH]CCc1ccccc1 + [H],4.028
methoxymethyl,COCCCCc1ccccc1,COC[CH]CCc1ccccc1 + [H],4.343
acetamido,CC(=O)NCCCc1ccccc1,CC(=O)N[CH]CCc1ccccc1 + [H],4.095
2-oxopropyl,CC(=O)CCCCc1ccccc1,CC(=O)C[CH]CCc1ccccc1 + [H],4.234